## Electron affinities of radicals, computed (isolated molecules, 298.15 K, from a machine-learned potential, ±0.5 kcal/mol)

| radical | anion | electron affinity (kcal/mol) |
| --- | --- | --- |
| [CH2]S(=O)(=O)CN=C=O | [CH2-]S(=O)(=O)CN=C=O | 62.7 |
| CS(=O)(=O)[CH]N=C=O | CS(=O)(=O)[CH-]N=C=O | 52.3 |